Calculated positions (Å), relaxed molecules. Atoms in the order of the SMILES, hydrogens last

atom,x (Å),y (Å),z (Å)
C1,1.826,2.357,2.462
C2,1.116,2.096,1.214
C3,0.529,1.887,0.176
C4,-0.168,1.676,-1.045
C5,-0.408,0.458,-1.560
O6,-1.028,0.346,-2.758
C7,0.033,-0.816,-0.904
C8,-1.050,-1.878,-0.849
C9,-1.099,-2.734,0.380
O10,-1.821,-2.038,-1.776
H11,1.912,3.429,2.635
H12,1.300,1.921,3.309
H13,2.831,1.938,2.433
H14,-0.510,2.537,-1.602
H15,-1.429,-0.537,-2.794
H16,0.420,-0.605,0.090
H17,0.850,-1.254,-1.488
H18,-0.110,-3.145,0.585
H19,-1.369,-2.110,1.233
H20,-1.824,-3.531,0.256

Bonds of each atom but hydrogen, with their lengths:
C1: C2 1.459, H11 1.089, H12 1.088, H13 1.089
C2: C1 1.459, C3 1.211
C3: C2 1.211, C4 1.422
C4: C3 1.422, C5 1.344, H14 1.081
C5: C4 1.344, O6 1.354, C7 1.499
O6: C5 1.354, H15 0.970
C7: C5 1.499, C8 1.518, H16 1.087, H17 1.096
C8: C7 1.518, C9 1.499, O10 1.216
C9: C8 1.499, H18 1.090, H19 1.091, H20 1.085
O10: C8 1.216

Double bonds: C4=C5, C8=O10
Triple bond: C2#C3

C4=C5 E: C3 and O6 on opposite sides

SMILES: CC#C/C=C(/O)CC(C)=O

atom,x (Å),y (Å),z (Å)
F1,3.613,0.276,0.237
C2,2.697,-0.545,-0.340
F3,3.014,-0.642,-1.654
C4,1.331,0.060,-0.172
O5,0.404,-0.894,-0.635
C6,-0.916,-0.396,-0.712
C7,-1.522,-0.154,0.635
C8,-2.560,0.859,0.813
O9,-1.221,1.108,1.244
H10,2.784,-1.535,0.103
H11,1.279,0.984,-0.756
H12,1.178,0.304,0.881
H13,-0.941,0.535,-1.289
H14,-1.487,-1.157,-1.241
H15,-1.491,-0.992,1.323
H16,-2.878,1.443,-0.043
H17,-3.284,0.746,1.608

Bonds of each atom but hydrogen, with their lengths:
F1: C2 1.359
C2: F1 1.359, F3 1.355, C4 1.503, H10 1.088
F3: C2 1.355
C4: C2 1.503, O5 1.408, H11 1.094, H12 1.092
O5: C4 1.408, C6 1.413
C6: O5 1.413, C7 1.497, H13 1.096, H14 1.089
C7: C6 1.497, C8 1.461, O9 1.433, H15 1.085
C8: C7 1.461, O9 1.429, H16 1.084, H17 1.081
O9: C7 1.433, C8 1.429

SMILES: FC(F)COC[C@@H]1CO1

atom,x (Å),y (Å),z (Å)
C1,-1.994,-2.009,1.044
C2,-1.544,-0.828,0.235
O3,-2.187,0.191,0.128
C4,-0.186,-0.949,-0.451
Br5,-0.486,-2.029,-2.054
C6,0.405,0.381,-0.843
S7,0.937,1.231,0.675
C8,1.846,2.526,-0.169
O9,1.936,0.328,1.301
H10,-1.354,-2.090,1.924
H11,-3.025,-1.870,1.353
H12,-1.888,-2.929,0.472
H13,0.511,-1.526,0.152
H14,-0.332,1.003,-1.349
H15,1.292,0.240,-1.459
H16,2.281,3.159,0.599
H17,2.629,2.068,-0.769
H18,1.159,3.105,-0.786

Bonds of each atom but hydrogen, with their lengths:
C1: C2 1.501, H10 1.091, H11 1.085, H12 1.088
C2: C1 1.501, O3 1.210, C4 1.526
O3: C2 1.210
C4: C2 1.526, Br5 1.956, C6 1.507, H13 1.087
Br5: C4 1.956
C6: C4 1.507, S7 1.819, H14 1.089, H15 1.089
S7: C6 1.819, C8 1.793, O9 1.485
C8: S7 1.793, H16 1.086, H17 1.088, H18 1.090
O9: S7 1.485

Double bonds: C2=O3, S7=O9

C4 [C@@H]: H13, Br5, C6 clockwise seen from C2

SMILES: CC(=O)[C@@H](Br)C[S@](C)=O

atom,x (Å),y (Å),z (Å)
C1,-1.049,0.877,-1.045
C2,-0.879,0.371,0.180
C3,-2.036,-0.043,1.041
C4,0.479,0.151,0.793
C5,1.646,0.885,0.139
S6,2.273,-0.053,-1.293
C7,1.320,-1.564,-0.979
S8,0.912,-1.622,0.768
H9,-2.043,1.003,-1.450
H10,-0.215,1.167,-1.669
H11,-2.048,0.535,1.968
H12,-2.982,0.111,0.527
H13,-1.953,-1.095,1.315
H14,0.437,0.417,1.852
H15,1.335,1.872,-0.201
H16,2.457,0.990,0.854
H17,0.412,-1.568,-1.580
H18,1.936,-2.427,-1.219

Bonds of each atom but hydrogen, with their lengths:
C1: C2 1.336, H9 1.081, H10 1.081
C2: C1 1.336, C3 1.500, C4 1.506
C3: C2 1.500, H11 1.093, H12 1.088, H13 1.090
C4: C2 1.506, C5 1.526, S8 1.825, H14 1.093
C5: C4 1.526, S6 1.823, H15 1.089, H16 1.086
S6: C5 1.823, C7 1.814
C7: S6 1.814, S8 1.795, H17 1.089, H18 1.087
S8: C4 1.825, C7 1.795

Double bond: C1=C2

SMILES: C=C(C)[C@@H]1CSCS1